Computed reaction enthalpies from bond strengths (isolated molecules, 298.15 K, bond dissociation enthalpies in kcal/mol, from a machine-learned potential, ±0.6 kcal/mol):

CC(=O)Nc1nc2ccc(C(F)(F)F)cc2[nH]1 + Cl -> CC(=O)Cl + Nc1nc2ccc(C(F)(F)F)cc2[nH]1; broken C-N in CC(=O)Nc1nc2ccc(C(F)(F)F)cc2[nH]1 84.9, Cl-H in Cl 103.0; formed C-Cl in CC(=O)Cl 84.2, N-H in Nc1nc2ccc(C(F)(F)F)cc2[nH]1 89.1; ΔH 187.9 - 173.3 = 14.6 kcal/mol

CC(=O)Nc1nc2ccc(CN)cc2[nH]1 + Cl -> CCl + NCc1ccc2nc(NC=O)[nH]c2c1; broken C-C in CC(=O)Nc1nc2ccc(CN)cc2[nH]1 91.3, Cl-H in Cl 103.0; formed C-Cl in CCl 83.6, C-H in NCc1ccc2nc(NC=O)[nH]c2c1 96.4; ΔH 194.3 - 180.0 = 14.3 kcal/mol

CC(=O)Nc1nc2ccc(Cl)cc2[nH]1 + [H][H] -> Clc1ccc2nc[nH]c2c1 + CC(N)=O; broken C-N in CC(=O)Nc1nc2ccc(Cl)cc2[nH]1 121.6, H-H in [H][H] 104.1; formed C-H in Clc1ccc2nc[nH]c2c1 116.0, N-H in CC(N)=O 111.6; ΔH 225.7 - 227.6 = -1.9 kcal/mol